**Enthalpies of homolysis of O=Cc1cccc2cc(C(F)(F)F)[nH]c12 (calculated, gas phase, 298.15 K, ±0.6 kcal/mol)**

| bond | radicals formed | enthalpy of homolysis (kcal/mol) |
| --- | --- | --- |
| C-H | O=Cc1cccc2[c]c(C(F)(F)F)[nH]c12 + [H] | 121.0 |
| C-F | O=Cc1cccc2cc([C](F)F)[nH]c12 + [F] | 117.1 |
| C-C | O=Cc1cccc2c[c][nH]c12 + F[C](F)F | 114.7 |
| C-H | O=Cc1c[c]cc2cc(C(F)(F)F)[nH]c12 + [H] | 113.7 |
| C-H | O=Cc1cc[c]c2cc(C(F)(F)F)[nH]c12 + [H] | 113.4 |
| C-H | O=Cc1[c]ccc2cc(C(F)(F)F)[nH]c12 + [H] | 113.1 |
| C-C | [CH]=O + FC(F)(F)c1cc2ccc[c]c2[nH]1 | 104.2 |
| N-H | O=Cc1cccc2c1[N]C(C(F)(F)F)=C2 + [H] | 98.5 |
| C-H | O=[C]c1cccc2cc(C(F)(F)F)[nH]c12 + [H] | 91.9 |